# Conformers (computed, gas phase, atoms numbered as in the SMILES, hydrogens last, from a machine-learned potential, ±0.1 kcal/mol)

## C#CC/C(CP(C)C)=N\C

conformer  shape                                                 relative energy (kcal/mol)
1          C2-C3-C4-C5 -87°; C3-C4-C5-P6 -78°; C4-C5-P6-C7 180°  0.00
2          C2-C3-C4-C5 -104°; C3-C4-C5-P6 63°; C4-C5-P6-C7 68°   0.60
3          C2-C3-C4-C5 117°; C3-C4-C5-P6 -82°; C4-C5-P6-C7 -38°  1.02
4          C2-C3-C4-C5 94°; C3-C4-C5-P6 94°; C4-C5-P6-C7 -38°    1.17

## C#CC/C(C[N+](=O)[O-])=N\C

conformer  shape                                                relative energy (kcal/mol)
1          C2-C3-C4-C5 89°; C3-C4-C5-N6 70°; C4-C5-N6-O7 -176°  0.00
2          C2-C3-C4-C5 91°; C3-C4-C5-N6 65°; C4-C5-N6-O7 89°    0.71
3          C2-C3-C4-C5 100°; C3-C4-C5-N6 -53°; C4-C5-N6-O7 88°  1.30
4          C2-C3-C4-C5 100°; C3-C4-C5-N6 -54°; C4-C5-N6-O7 87°  1.31